## Bonds broken and formed (computed, gas phase, 298.15 K, bond dissociation enthalpies in kJ/mol, ±2 kJ/mol)

CC(=O)Nc1ccc(C(C)=O)[nH]1 + ClCl → Cl + CC(=O)c1ccc(NC(=O)CCl)[nH]1; broken H-C in CC(=O)Nc1ccc(C(C)=O)[nH]1 417.4, Cl-Cl in ClCl 242.0; formed H-Cl in Cl 431.1, C-Cl in CC(=O)c1ccc(NC(=O)CCl)[nH]1 339.2; ΔH 659.4 - 770.3 = -110.9 kJ/mol

CCNC(=O)CCN + CCl → CN + CCNC(=O)CCCl; broken N-C in CCNC(=O)CCN 368.8, C-Cl in CCl 349.7; formed N-C in CN 352.4, C-Cl in CCNC(=O)CCCl 357.7; ΔH 718.5 - 710.1 = 8.4 kJ/mol